Reaction energies (calculated, isolated molecules, 298.15 K, machine-learned potential, ±0.8 kcal/mol):

reaction,type,heat of reaction (kcal/mol),ΔG (kcal/mol)
C#Cc1cc(-c2ccc(C#N)cc2)on1 + hydrogen ([H][H]) -> C=Cc1cc(-c2ccc(C#N)cc2)on1,hydrogenation of the C#C bond to C=C,-45.0,-36.1
C#Cc1cc(-c2ccc(C#N)cc2)on1 + water (O) -> C#Cc1cc(-c2ccc(C(N)=O)cc2)on1,addition of water to the C≡N bond,-18.2,-6.8
C#Cc1cc(-c2ccc(C#N)cc2)on1 + nitric acid (O[N+](=O)[O-]) -> C#Cc1cc(-c2ccc(C#N)cc2[N+](=O)[O-])on1 + water (O),nitration of the aromatic ring with nitric acid,-21.0,-19.5